Calculated reaction enthalpies from bond strengths (gas phase, 298.15 K, bond dissociation enthalpies in kcal/mol, ±0.5 kcal/mol)

COCC(=O)CCl + CCl (chloromethane) → CCOC + O=C(Cl)CCl
Broken: C-C in COCC(=O)CCl 78.6, C-Cl in CCl (chloromethane) 83.6
Formed: C-C in CCOC 87.2, C-Cl in O=C(Cl)CCl 82.4
ΔH = 162.2 - 169.6 = -7.4 kcal/mol

NCC=CC1CC1 + O (water) → NCC=CO + C1CC1 (cyclopropane)
Broken: C-C in NCC=CC1CC1 110.0, O-H in O (water) 118.6
Formed: C-O in NCC=CO 113.6, C-H in C1CC1 (cyclopropane) 108.7
ΔH = 228.6 - 222.3 = 6.3 kcal/mol

C=C(C)CN=C=S + Cl (hydrogen chloride) → S=C=NCCl + C=CC (propene)
Broken: C-C in C=C(C)CN=C=S 89.4, Cl-H in Cl (hydrogen chloride) 103.0
Formed: C-Cl in S=C=NCCl 72.0, C-H in C=CC (propene) 107.6
ΔH = 192.4 - 179.6 = 12.8 kcal/mol